**Geometry (calculated, isolated molecules, Å, at the energy minimum)**

C=C[C@H]1CC[C@](F)(C[C@](c2ccccc2)(C(F)F)C2CCCC2)C1, C21H27F3

51
C21H27F3
H -0.43 1.38 1.26
H 5.83 0.61 -0.85
C 1.53 1.14 0.54
H -0.85 -0.23 2.35
H -2.63 1.80 1.22
H -3.08 -0.27 -2.40
C -0.77 0.05 -0.38
H 1.93 1.57 -1.58
C -0.76 -1.23 0.45
H 2.72 2.62 -0.41
H -0.89 -0.91 -2.34
C 3.65 0.08 0.83
C 3.66 0.66 -0.59
F -0.22 0.94 -2.51
H -0.93 -2.25 3.69
C -0.72 -2.50 -0.14
C 2.16 -0.14 1.08
C -2.23 0.57 -0.57
H -4.48 2.09 -0.37
C -0.76 -3.66 0.63
H 4.36 3.16 -1.67
H 3.46 -0.18 -1.27
C -3.18 -0.38 -1.32
H -0.72 -4.62 0.14
C -4.43 1.13 0.16
H -0.16 2.11 -0.29
C -3.02 0.92 0.70
C -0.84 -1.18 1.84
C -0.87 -2.33 2.61
H -2.15 1.49 -1.15
H -0.86 -4.48 2.61
F 1.00 -0.72 -1.79
H 4.04 0.82 1.53
H 1.89 -0.30 2.13
H -0.65 -2.61 -1.21
H -5.19 1.14 0.94
C 0.02 1.20 0.29
H 4.24 -0.83 0.93
C -0.26 -0.22 -1.79
C -0.83 -3.59 2.01
C 5.17 2.47 -1.49
H -2.95 -1.42 -1.08
C 2.44 1.58 -0.62
H 6.17 2.81 -1.75
H -5.05 -0.89 -0.33
C -4.61 -0.03 -0.84
H 1.82 -1.00 0.51
F 1.72 2.11 1.56
C 4.97 1.26 -0.99
H -5.27 0.24 -1.66
H -3.01 0.08 1.39

Rotational constants (GHz): 0.368, 0.173, 0.150

CN(C)[C@H](CCCl)C(=O)O, C6H12ClNO2

22
C6H12ClNO2
H -2.34 -0.41 0.72
H -2.73 0.33 -0.83
H 0.11 2.07 0.87
C 0.94 -2.02 -0.21
C -0.25 0.50 -1.73
N -0.76 -0.32 -0.64
H 2.02 -0.27 1.39
H 1.88 0.61 -0.11
H -0.55 -2.08 -1.28
H -1.02 0.60 -2.49
C -1.97 0.25 -0.05
H -1.82 1.24 0.38
Cl -0.11 1.03 2.96
C 1.32 0.26 0.75
H 1.61 2.11 1.80
H 0.62 0.01 -2.18
H 0.05 1.51 -1.41
H -0.28 -1.08 1.22
O 2.01 -2.41 0.18
C 0.79 1.48 1.48
C 0.26 -0.75 0.32
O 0.22 -2.66 -1.13

Rotational constants (GHz): 1.496, 0.770, 0.620

C=C[C@H]([SiH3])S/C=C/c1ccc(F)cc1, C11H13FSSi

27
C11H13FSSi
C 1.07 -1.91 -2.36
C -1.36 3.34 2.92
H 0.21 -0.00 -0.67
H 0.41 -1.93 -3.22
C -0.98 1.57 1.30
C -1.22 0.18 0.89
H -0.56 -4.66 -2.68
H -0.05 -5.26 -0.39
H 1.73 -5.03 -2.02
C -0.17 2.45 0.57
H -1.82 3.71 3.83
H 0.68 4.43 0.44
C -0.58 -0.46 -0.09
H -2.21 1.38 3.04
C 2.21 -1.22 -2.40
C 0.60 -2.68 -1.17
H 0.29 2.12 -0.36
H 1.32 -2.59 -0.35
C -0.55 4.17 2.18
C -1.57 2.04 2.47
H -1.97 -0.35 1.46
H 2.51 -0.69 -3.29
S -1.01 -2.08 -0.58
H 2.87 -1.18 -1.55
Si 0.42 -4.52 -1.58
F -0.33 5.43 2.60
C 0.06 3.75 1.00

Rotational constants (GHz): 1.541, 0.179, 0.163

CN(C)c1ccc(CO)o1, C7H11NO2

21
C7H11NO2
H 0.95 -2.05 -2.98
H 2.13 -1.20 0.60
H 0.13 0.81 -2.64
H -1.46 0.42 -1.95
H 1.23 0.02 2.88
C 0.20 -0.51 -0.18
C -0.56 -0.01 -2.39
C 1.20 -1.63 -2.00
C -1.45 1.30 2.43
H -0.57 2.98 2.00
H -2.46 0.94 2.29
C 1.19 -0.69 0.74
O -1.48 2.67 2.02
C 0.72 -0.05 1.94
H 1.49 -2.45 -1.34
H 2.05 -0.95 -2.12
C -0.49 0.48 1.65
H -1.19 1.21 3.48
N 0.03 -0.96 -1.47
O -0.82 0.20 0.35
H -0.83 -0.53 -3.31

Rotational constants (GHz): 2.856, 0.811, 0.668

COCS(=O)(=O)NCC(C)=O, C5H11NO4S

22
C5H11NO4S
C -2.09 0.96 1.02
S 0.38 1.69 -1.17
C 0.12 1.68 0.61
H -2.43 1.19 0.01
H 0.19 -3.41 -0.11
N 1.25 0.35 -1.52
C 0.32 -2.65 0.67
O 2.00 -0.96 0.74
H -0.67 -2.30 0.96
H -2.61 0.09 1.40
C 0.67 -0.95 -1.22
H 1.00 -1.68 -1.97
H 2.20 0.44 -1.17
O -0.90 1.53 -1.79
O -0.70 0.63 1.03
H -2.28 1.81 1.67
O 1.23 2.80 -1.45
H -0.29 2.67 0.85
C 1.09 -1.47 0.14
H 0.83 -3.08 1.53
H -0.41 -0.89 -1.30
H 1.10 1.56 1.07

Rotational constants (GHz): 1.351, 0.822, 0.651

O=C(/C=C\B(O)O)C[C@H]1CO1, C6H9BO4

20
C6H9BO4
H -0.04 -1.33 -2.34
C 1.25 -1.08 -0.58
H -1.82 0.99 2.10
H 1.47 -1.68 0.31
H 0.90 -3.84 -0.77
O -1.56 3.56 2.16
B -0.80 2.82 1.30
H 2.18 -0.90 -1.13
H -1.39 4.49 2.05
O 0.05 3.44 0.46
C 0.28 -1.84 -1.44
O -0.77 -2.52 -0.76
C 0.68 0.26 -0.17
H 0.53 2.79 -0.08
O 1.13 1.28 -0.66
C 0.23 -3.30 -1.42
C -0.43 0.21 0.81
H -0.12 -3.83 -2.30
H -0.76 -0.79 1.04
C -1.03 1.26 1.41

Rotational constants (GHz): 2.908, 0.482, 0.429